One bond to hydrogen stretched or pressed, calculated positions (Å) and forces (kJ/mol/Å, ±0.9). Atoms in the order of the SMILES, hydrogens last

| molecule | bond | relaxed length (Å) | length (Å) | force on H, away from its neighbour (kJ/mol/Å) | energy above the relaxed shape (kJ/mol) |
| --- | --- | --- | --- | --- | --- |
| CCC/C(=N\CC(F)F)OC | C11–H22 | 1.087 | 0.957 | 615.5 | 35.0 |
| CC/C=C/C=C\C=C/c1ccc([N+](=O)[O-])cc1 | C4–H24 | 1.082 | 1.191 | -270.3 | 16.3 |
| COC/C=C/N(C)CC(F)F | C7–H20 | 1.087 | 0.956 | 624.2 | 35.8 |

CCC/C(=N\CC(F)F)OC:

24
positions, forces
C 1.868 -2.463 -0.920 0.0 2.2 -1.3
C 0.882 -1.587 -0.165 1.1 2.7 -2.8
C 0.050 -0.724 -1.117 0.1 -0.7 1.1
C -0.953 0.106 -0.367 -5.3 -1.3 2.2
N -0.838 1.266 0.136 1.6 -0.5 -0.3
C 0.411 1.978 0.020 -2.6 -1.2 -0.3
C 0.886 2.353 1.400 2.8 -0.5 0.5
F 1.283 1.241 2.076 -0.7 1.0 -0.4
F 1.973 3.164 1.300 -1.3 -0.6 0.8
O -2.106 -0.578 -0.223 10.7 -6.5 -12.7
C -3.119 0.064 0.548 -209.0 -125.1 -532.8
H 1.349 -3.126 -1.612 -0.3 -0.9 -0.8
H 2.566 -1.856 -1.499 -1.1 -0.6 1.0
H 2.450 -3.079 -0.237 1.3 -0.9 1.0
H 0.206 -2.205 0.426 -1.4 -1.4 1.4
H 1.410 -0.940 0.537 0.4 -0.1 1.0
H -0.499 -1.363 -1.807 0.4 -0.2 -0.1
H 0.704 -0.085 -1.708 0.0 0.0 -0.5
H 1.225 1.432 -0.463 -1.0 0.3 -0.1
H 0.247 2.907 -0.526 0.5 0.5 -0.1
H 0.128 2.856 1.998 -0.1 0.3 -0.4
H -2.791 0.281 1.421 213.5 136.7 560.9
H -3.931 -0.651 0.607 -4.8 -0.1 -8.2
H -3.447 0.980 0.061 -4.6 -3.1 -9.2

CC/C=C/C=C\C=C/c1ccc([N+](=O)[O-])cc1:

32
positions, forces
C -4.462 -0.071 -3.299 -2.1 0.8 -1.2
C -3.624 1.007 -3.966 -2.7 -1.1 -3.9
C -2.345 1.343 -3.269 -6.0 -11.1 9.5
C -1.893 0.787 -2.134 -131.8 -174.2 107.5
C -0.637 1.182 -1.527 -4.5 -6.8 4.1
C -0.105 0.697 -0.384 -2.1 -4.3 3.6
C -0.742 -0.273 0.484 -0.8 1.6 -1.3
C -0.191 -0.879 1.556 0.0 -0.7 0.1
C 1.196 -0.776 2.022 -0.5 -0.8 2.2
C 2.284 -0.710 1.143 3.0 0.2 -0.9
C 3.584 -0.622 1.620 -3.4 -0.3 0.6
C 3.789 -0.607 2.991 -0.3 -0.5 0.6
N 5.160 -0.513 3.503 -0.9 0.6 -1.1
O 5.314 -0.524 4.715 0.4 -0.1 1.6
O 6.066 -0.427 2.686 0.9 -0.2 -0.7
C 2.741 -0.697 3.894 1.0 -0.2 -0.9
C 1.450 -0.790 3.400 -0.3 0.9 0.1
H -3.914 -1.009 -3.229 -0.6 -0.4 0.0
H -4.755 0.226 -2.292 0.1 -0.6 -0.2
H -5.371 -0.255 -3.870 0.8 0.5 -0.5
H -4.212 1.924 -4.063 -0.4 0.3 0.1
H -3.389 0.710 -4.993 0.0 0.2 1.7
H -1.735 2.112 -3.735 1.7 0.7 0.5
H -2.534 -0.066 -1.605 145.1 193.3 -121.0
H -0.077 1.942 -2.061 -1.7 -0.1 -0.6
H 0.852 1.090 -0.069 1.4 1.4 0.1
H -1.783 -0.494 0.289 1.9 0.4 1.3
H -0.838 -1.495 2.169 0.9 0.9 -0.7
H 2.113 -0.759 0.078 -0.1 -0.1 -0.2
H 4.430 -0.577 0.954 1.1 0.3 -0.9
H 2.947 -0.695 4.953 -0.2 0.0 0.7
H 0.620 -0.862 4.089 -0.1 -0.2 -0.1

COC/C=C/N(C)CC(F)F:

24
positions, forces
C 1.309 2.726 1.022 0.9 1.8 0.7
O 0.415 2.543 2.094 0.1 -0.5 0.9
C 0.179 1.171 2.377 1.0 0.5 0.6
C -0.587 0.468 1.305 -3.7 3.0 0.7
C -0.076 -0.584 0.649 2.5 -3.3 -1.9
N -0.714 -1.375 -0.287 9.2 6.1 10.3
C -2.039 -0.980 -0.713 208.2 410.6 372.8
C 0.127 -2.061 -1.238 -4.7 2.8 1.0
C 0.720 -1.154 -2.294 2.7 3.1 1.4
F -0.263 -0.653 -3.089 -0.2 -1.1 -0.1
F 1.554 -1.874 -3.090 -0.6 -0.1 -0.3
H 1.479 3.796 0.930 -0.1 -1.6 -0.5
H 0.902 2.344 0.083 -0.6 -0.6 -1.2
H 2.264 2.226 1.217 -0.1 0.2 0.4
H -0.373 1.175 3.316 0.1 -0.1 -0.8
H 1.135 0.657 2.547 -0.7 0.2 0.1
H -1.580 0.840 1.083 1.9 -1.0 0.1
H 0.932 -0.915 0.882 0.4 0.3 0.5
H -2.050 -0.006 -1.212 2.9 6.2 8.3
H -2.379 -1.636 -1.320 -220.5 -429.1 -396.1
H -2.693 -0.932 0.156 3.3 6.4 5.5
H -0.445 -2.836 -1.746 -0.5 -2.4 -1.0
H 0.953 -2.537 -0.709 -0.5 -0.2 -0.8
H 1.277 -0.312 -1.883 -1.2 -1.1 -0.5